Computed isomers (gas phase, 298.15 K)

**C9H11N3O4 (±3 kJ/mol)**

isomer: relative enthalpy (kJ/mol)
NC(=O)[C@](N)(O)Cc1ccc([N+](=O)[O-])cc1: 0
O=C(NCCO)Nc1ccc([N+](=O)[O-])cc1: 39
NC[C@H](Nc1ccc([N+](=O)[O-])cc1)C(=O)O: 45
N[C@H](C(=O)NCO)c1ccc([N+](=O)[O-])cc1: 55
COCNC(=O)Nc1ccc([N+](=O)[O-])cc1: 68
NC[C@H](Cc1ccc([N+](=O)[O-])cc1)[N+](=O)[O-]: 337

**C13H24N2 (±1 kJ/mol)**

C1CC[C@]23NCCC[C@@H]2CCC[C@@H]3NC1: 0
C1CC[C@]23NCCC[C@H]2CCC[C@H]3NC1: 8
C1CC[C@]23NCCC[C@H]2CCC[C@@H]3NC1: 10
C1CC[C@]23NCCC[C@@H]2CCC[C@H]3NC1: 30

**C11H8O2S (±3 kJ/mol)**

O=C(O)c1ccc(-c2cccs2)cc1: 0
O=C(O)c1cscc1-c1ccccc1: 13
O=C(Oc1ccsc1)c1ccccc1: 69
O=C(Oc1cccs1)c1ccccc1: 79